## Computed reaction thermochemistry (gas phase, 298.15 K, from a machine-learned potential, ±0.7 kcal/mol)

reaction	type	reaction enthalpy (kcal/mol)	Gibbs energy of reaction (kcal/mol)	log10 K
Cc1ccnc(C(CCO)S(=O)(=O)Nc2ncns2)c1C=NO + chlorine, ClCl -> Cc1ccnc(C(CC(O)Cl)S(=O)(=O)Nc2ncns2)c1C=NO + hydrogen chloride, Cl	chlorination of a saturated carbon	-27.4	-27.5	20.2
CN(C)CNc1cccc([N+](=O)[O-])c1 + nitric acid, O[N+](=O)[O-] -> CN(C)CNc1cc([N+](=O)[O-])ccc1[N+](=O)[O-] + water, O	nitration of the aromatic ring with nitric acid	-30.6	-29.0	21.3
CSC1OC1OC(C)=O + methane, C -> ethane, CC + CSC1OC1OC=O	exchange of groups with methane	10.6	10.3	-7.5
CCc1c[nH]c2cc(O)ccc12 + methane, C -> ethane, CC + Cc1c[nH]c2cc(O)ccc12	exchange of groups with methane	2.4	1.5	-1.1
Cc1ccc(C2C=C2c2ccc(C#N)cc2)cc1 + chlorine, ClCl -> Cc1ccc(C2C=C2c2ccc(C#N)c(Cl)c2)cc1 + hydrogen chloride, Cl	chlorination of the aromatic ring	-27.1	-26.2	19.2
CC(=O)C1CCN(C)C(=O)C1 + methylamine, CN -> CN=C(C)C1CCN(C)C(=O)C1 + water, O	imine formation with methylamine	-1.0	0.4	-0.3
CCN1CCN(NC(C)=O)CC1 + methane, C -> ethane, CC + CCN1CCN(NC=O)CC1	exchange of groups with methane	8.7	8.1	-6.0
COCC1CC1C=CC(C)=O + hydrogen, [H][H] -> COCC1CC1CCC(C)=O	hydrogenation of the C=C bond	-27.0	-17.3	12.7
CC(=O)Nc1cc(CO)[nH]n1 + nitric acid, O[N+](=O)[O-] -> CC(=O)Nc1n[nH]c(CO)c1[N+](=O)[O-] + water, O	nitration of the aromatic ring with nitric acid	-29.0	-26.5	19.4
COC1CCOCC1O + chlorine, ClCl -> COC1C(O)COCC1Cl + hydrogen chloride, Cl	chlorination of a saturated carbon	-29.1	-28.2	20.7
c1cc2nocc2nn1 + chlorine, ClCl -> Clc1onc2ccnnc12 + hydrogen chloride, Cl	chlorination of the aromatic ring	-25.2	-24.8	18.2